# Acidities of CC(=O)C(Nc1ccncc1)C(=O)O, calculated (gas phase, 298.15 K, from a machine-learned potential, ±0.03 eV)

{"ion_formed": "CC(=O)[C-](Nc1ccncc1)C(=O)O", "atom": "C", "deprotonation_enthalpy_ev": 13.889}
{"ion_formed": "CC(=O)C(Nc1ccncc1)C(=O)[O-]", "atom": "O", "deprotonation_enthalpy_ev": 13.930}
{"ion_formed": "CC(=O)C([N-]c1ccncc1)C(=O)O", "atom": "N", "deprotonation_enthalpy_ev": 14.386}
{"ion_formed": "[CH2-]C(=O)C(Nc1ccncc1)C(=O)O", "atom": "C", "deprotonation_enthalpy_ev": 14.833}